Calculated reaction enthalpies from bond strengths (gas phase, 298.15 K, bond dissociation enthalpies in kcal/mol, machine-learned potential, ±0.4 kcal/mol):

CC(F)Cl + chloromethane, CCl → methane, C + FC(Cl)CCl: ΔH -0.9 kcal/mol
  broken: H-C in CC(F)Cl 103.1, C-Cl in chloromethane, CCl 83.6
  formed: H-C in methane, C 104.7, C-Cl in FC(Cl)CCl 82.9